## Enthalpies of isomers, computed (isolated molecules, 298.15 K)

### C6H11NO (±0.18 kcal/mol)

isomer	enthalpy above the lowest of these (kcal/mol)
C1C[C@H]2NCO[C@@H]2C1	15.9
C1C[C@H]2NCO[C@H]2C1	0.0

### C3H7NO3S (±0.4 kcal/mol)

isomer	enthalpy above the lowest of these (kcal/mol)
C[S@](=O)[C@@H](CO)N=O	94.2
NCOC(=O)[C@H](O)S	14.9
COCSC[N+](=O)[O-]	95.2
CS(=O)(=O)NCC=O	30.3
N[C@](O)(CS)C(=O)O	0.0
CS(=O)(=O)O/C=C\N	35.1

### C20H21N3O (±1 kcal/mol)

isomer	enthalpy above the lowest of these (kcal/mol)
COc1cc(/C=N/c2ccc3cc(N(C)C4CC4)ccc3c2)c[nH]1	45.0
c1ncc2cc3ccc(O[C@H]4CCC[C@H]5CCN[C@@H]54)cc3cc2n1	0.0
CC(C)(C/N=C/c1ccc2ccccc2c1)COc1cccnn1	25.5

### C6H14FN3O2SSi (±0.2 kcal/mol)

isomer	enthalpy above the lowest of these (kcal/mol)
C[Si](C)(C)[C@]1([N+](=O)[O-])SN[C@@H](N)[C@@H]1F	0.0
C[Si](C)(C)[C@]1([N+](=O)[O-])SN[C@H](N)[C@@H]1F	0.0
C[Si](C)(C)[C@]1([N+](=O)[O-])SN[C@H](N)[C@H]1F	2.0
C[Si](C)(C)[C@]1([N+](=O)[O-])SN[C@@H](N)[C@H]1F	2.4